## Computed conformers (gas phase, atoms numbered as in the SMILES, hydrogens last, machine-learned potential, ±0.1 kcal/mol)

### C=C[C@@H](CF)N/C=C\S(C)(=O)=O

| conformer | shape | ΔE (kcal/mol) |
| --- | --- | --- |
| 1 | C1-C2-C3-C4 113°; C2-C3-C4-F5 178°; C2-C3-N6-C7 53°; C3-N6-C7-C8 164°; C7-C8-S9-C10 98°; hydrogen bond N6-H···O12 1.99 Å | 0.00 |
| 2 | C1-C2-C3-C4 -130°; C2-C3-C4-F5 -60°; C2-C3-N6-C7 146°; C3-N6-C7-C8 169°; C7-C8-S9-C10 103°; hydrogen bond N6-H···O12 1.96 Å | 0.02 |
| 3 | C1-C2-C3-C4 106°; C2-C3-C4-F5 -177°; C2-C3-N6-C7 161°; C3-N6-C7-C8 168°; C7-C8-S9-C10 101°; hydrogen bond N6-H···O12 1.95 Å | 0.44 |
| 4 | C1-C2-C3-C4 0°; C2-C3-C4-F5 64°; C2-C3-N6-C7 -55°; C3-N6-C7-C8 -166°; C7-C8-S9-C10 -100°; hydrogen bond N6-H···O11 1.95 Å | 0.95 |
| 5 | C1-C2-C3-C4 -140°; C2-C3-C4-F5 -58°; C2-C3-N6-C7 -62°; C3-N6-C7-C8 -169°; C7-C8-S9-C10 -102°; hydrogen bond N6-H···O12 1.96 Å | 1.12 |

### C=C[C@@H](CF)N/C=C/[N+](=O)[O-]

| conformer | shape | ΔE (kcal/mol) |
| --- | --- | --- |
| 1 | C1-C2-C3-C4 -109°; C2-C3-C4-F5 -177°; C2-C3-N6-C7 77°; C3-N6-C7-C8 -14°; C7-C8-N9-O10 1° | 0.00 |
| 2 | C1-C2-C3-C4 119°; C2-C3-C4-F5 66°; C2-C3-N6-C7 73°; C3-N6-C7-C8 8°; C7-C8-N9-O10 180° | 0.09 |
| 3 | C1-C2-C3-C4 116°; C2-C3-C4-F5 176°; C2-C3-N6-C7 53°; C3-N6-C7-C8 161°; C7-C8-N9-O10 -180° | 0.89 |
| 4 | C1-C2-C3-C4 -141°; C2-C3-C4-F5 61°; C2-C3-N6-C7 157°; C3-N6-C7-C8 -10°; C7-C8-N9-O10 -179° | 1.19 |
| 5 | C1-C2-C3-C4 2°; C2-C3-C4-F5 68°; C2-C3-N6-C7 77°; C3-N6-C7-C8 9°; C7-C8-N9-O10 0° | 1.44 |

### C=C[C@@H](CF)N/C=C/[SiH3]

| conformer | shape | ΔE (kcal/mol) |
| --- | --- | --- |
| 1 | C1-C2-C3-C4 100°; C2-C3-C4-F5 176°; C2-C3-N6-C7 77°; C3-N6-C7-C8 -15° | 0.00 |
| 2 | C1-C2-C3-C4 113°; C2-C3-C4-F5 178°; C2-C3-N6-C7 62°; C3-N6-C7-C8 153° | 0.56 |
| 3 | C1-C2-C3-C4 -138°; C2-C3-C4-F5 -64°; C2-C3-N6-C7 161°; C3-N6-C7-C8 -9° | 0.90 |
| 4 | C1-C2-C3-C4 -3°; C2-C3-C4-F5 65°; C2-C3-N6-C7 160°; C3-N6-C7-C8 -14° | 1.12 |
| 5 | C1-C2-C3-C4 115°; C2-C3-C4-F5 58°; C2-C3-N6-C7 164°; C3-N6-C7-C8 -13° | 1.28 |

### C=C[C@@H](CF)N/C=C\[Si](C)(C)C

| conformer | shape | ΔE (kcal/mol) |
| --- | --- | --- |
| 1 | C1-C2-C3-C4 113°; C2-C3-C4-F5 177°; C2-C3-N6-C7 65°; C3-N6-C7-C8 151°; C7-C8-Si9-C10 -57° | 0.00 |
| 2 | C1-C2-C3-C4 121°; C2-C3-C4-F5 64°; C2-C3-N6-C7 65°; C3-N6-C7-C8 -152°; C7-C8-Si9-C10 58° | 0.60 |
| 3 | C1-C2-C3-C4 122°; C2-C3-C4-F5 64°; C2-C3-N6-C7 64°; C3-N6-C7-C8 -154°; C7-C8-Si9-C10 10° | 0.68 |
| 4 | C1-C2-C3-C4 -135°; C2-C3-C4-F5 -61°; C2-C3-N6-C7 162°; C3-N6-C7-C8 153°; C7-C8-Si9-C10 179° | 1.01 |
| 5 | C1-C2-C3-C4 -1°; C2-C3-C4-F5 65°; C2-C3-N6-C7 161°; C3-N6-C7-C8 149°; C7-C8-Si9-C10 61° | 1.29 |

### C=C[C@@H](CN)N/C=C\C(=O)O

| conformer | shape | ΔE (kcal/mol) |
| --- | --- | --- |
| 1 | C1-C2-C3-C4 -117°; C2-C3-C4-N5 67°; C3-C4-N5-H18 171°; C2-C3-N6-C7 81°; C3-N6-C7-C8 -172°; hydrogen bond N6-H···O10 2.03 Å | 0.00 |
| 2 | C1-C2-C3-C4 117°; C2-C3-C4-N5 -173°; C3-C4-N5-H18 -62°; C2-C3-N6-C7 90°; C3-N6-C7-C8 -167°; hydrogen bond N6-H···O10 1.95 Å | 0.87 |
| 3 | C1-C2-C3-C4 -120°; C2-C3-C4-N5 -57°; C3-C4-N5-H18 63°; C2-C3-N6-C7 87°; C3-N6-C7-C8 -167°; hydrogen bond N6-H···O10 1.95 Å | 1.75 |
| 4 | C1-C2-C3-C4 106°; C2-C3-C4-N5 -64°; C3-C4-N5-H18 55°; C2-C3-N6-C7 149°; C3-N6-C7-C8 172°; hydrogen bond N6-H···O10 1.94 Å | 1.88 |
| 5 | C1-C2-C3-C4 -123°; C2-C3-C4-N5 55°; C3-C4-N5-H18 -60°; C2-C3-N6-C7 -82°; C3-N6-C7-C8 170°; hydrogen bond N6-H···O10 1.93 Å | 2.31 |

### C=C[C@@H](CN)N/C=C/C(C)=O

| conformer | shape | ΔE (kcal/mol) |
| --- | --- | --- |
| 1 | C1-C2-C3-C4 -116°; C2-C3-C4-N5 72°; C3-C4-N5-H18 -68°; C2-C3-N6-C7 78°; C3-N6-C7-C8 0° | 0.00 |
| 2 | C1-C2-C3-C4 112°; C2-C3-C4-N5 68°; C3-C4-N5-H18 -78°; C2-C3-N6-C7 74°; C3-N6-C7-C8 5° | 1.20 |
| 3 | C1-C2-C3-C4 21°; C2-C3-C4-N5 69°; C3-C4-N5-H18 -72°; C2-C3-N6-C7 74°; C3-N6-C7-C8 5° | 1.49 |
| 4 | C1-C2-C3-C4 113°; C2-C3-C4-N5 67°; C3-C4-N5-H18 164°; C2-C3-N6-C7 71°; C3-N6-C7-C8 9° | 1.75 |
| 5 | C1-C2-C3-C4 116°; C2-C3-C4-N5 175°; C3-C4-N5-H18 -166°; C2-C3-N6-C7 60°; C3-N6-C7-C8 159° | 2.26 |